A distorted molecule, calculated positions (Å), relaxed positions (Å), forces (eV/Å, ±0.009) and work on the way back, half of force times distance (eV). Atoms in the order of the SMILES, hydrogens last

N#Cc1cc(CO)n[nH]1:

atom x y z x0 y0 z0 Fx Fy Fz work
N1 0.692 -4.171 -0.209 0.763 -4.115 -0.181 0.099 8.961 0.680 0.264
C2 0.656 -2.892 -0.140 0.580 -2.971 -0.166 -0.973 -7.935 -1.167 0.366
C3 0.275 -1.491 -0.258 0.367 -1.568 -0.162 -0.623 -4.645 2.609 0.275
C4 -0.458 -0.706 0.617 -0.347 -0.758 0.695 0.382 -2.036 1.812 0.145
C5 -0.174 0.559 0.249 -0.184 0.537 0.170 1.625 -2.852 -4.525 0.202
C6 -0.692 1.776 0.585 -0.695 1.848 0.685 -1.964 5.716 3.233 0.370
O7 -0.767 2.845 -0.356 -0.708 2.843 -0.311 1.727 -1.161 -1.484 0.019
N8 0.604 0.445 -0.882 0.574 0.523 -0.923 -1.819 11.582 1.465 0.449
N9 0.822 -0.687 -1.110 0.899 -0.759 -1.112 3.369 -7.736 -3.337 0.412
H10 -0.835 -1.076 1.551 -0.902 -1.068 1.562 -0.573 -0.001 -0.062 0.019
H11 -0.117 2.168 1.430 -0.078 2.160 1.533 0.366 0.112 0.207 0.017
H12 -1.684 1.750 1.053 -1.716 1.726 1.047 0.007 -0.541 -0.463 0.008
H13 0.023 2.715 -0.959 -0.015 2.628 -0.942 -1.448 0.315 0.941 0.022
H14 1.432 -0.993 -1.862 1.463 -1.026 -1.897 -0.174 0.220 0.089 -0.008

Sum of the work: 2.559 eV. Energy above the relaxed shape: 2.436 eV